# Bonds broken and formed (computed, isolated molecules, 298.15 K, bond dissociation enthalpies in kcal/mol, ±0.5 kcal/mol)

O=[N+]([O-])c1ccc(O)nn1 + C (methane) -> COc1ccc([N+](=O)[O-])nn1 + [H][H] (hydrogen)
Broken: O-H in O=[N+]([O-])c1ccc(O)nn1 103.2, C-H in C (methane) 104.7
Formed: O-C in COc1ccc([N+](=O)[O-])nn1 80.4, H-H in [H][H] (hydrogen) 104.1
ΔH = 207.9 - 184.5 = 23.4 kcal/mol